# Bond lengths and angles (computed, isolated molecules, atoms numbered as in the SMILES, hydrogens last)

## CS[C@@H](O)Cc1nccc(Cc2ncncc2NO)n1

bond     length (Å)
C1-S2    1.801
S2-C3    1.822
C3-O4    1.403
C3-C5    1.531
C5-C6    1.501
C6:N7    1.331
N7:C8    1.336
C8:C9    1.383
C9:C10   1.390
C10-C11  1.504
C11-C12  1.507
C12:N13  1.331
N13:C14  1.334
C14:N15  1.328
N15:C16  1.335
C16:C17  1.391
C17-N18  1.404
N18-O19  1.421
C10:N20  1.337
N20:C6   1.344
C17:C12  1.401

angle        value (degrees)
C1-S2-C3     97.8
S2-C3-O4     112.8
S2-C3-C5     108.3
O4-C3-C5     112.7
C3-C5-C6     112.7
C5-C6-N7     118.0
C5-C6-N20    116.6
N7-C6-N20    125.5
C6-N7-C8     116.2
N7-C8-C9     122.8
C8-C9-C10    116.9
C9-C10-C11   121.9
C9-C10-N20   120.9
C11-C10-N20  117.1

## C[S@@](=O)CCCCN

bond   length (Å)
C1-S2  1.795
S2=O3  1.485
S2-C4  1.805
C4-C5  1.521
C5-C6  1.528
C6-C7  1.521
C7-N8  1.463

angle     value (degrees)
C1-S2-O3  106.9
C1-S2-C4  96.1
O3-S2-C4  106.7
S2-C4-C5  110.6
C4-C5-C6  114.4
C5-C6-C7  114.5
C6-C7-N8  110.7

## C=CC/N=C(/C)OC

bond   length (Å)
C1=C2  1.331
C2-C3  1.498
C3-N4  1.452
N4=C5  1.265
C5-C6  1.496
C5-O7  1.365
O7-C8  1.421

angle     value (degrees)
C1-C2-C3  125.3
C2-C3-N4  112.1
C3-N4-C5  117.2
N4-C5-C6  121.0
N4-C5-O7  120.3
C6-C5-O7  118.7
C5-O7-C8  119.2

## C=CC/N=C(\C)OC

bond   length (Å)
C1=C2  1.331
C2-C3  1.502
C3-N4  1.448
N4=C5  1.267
C5-C6  1.501
C5-O7  1.349
O7-C8  1.425

angle     value (degrees)
C1-C2-C3  125.4
C2-C3-N4  113.5
C3-N4-C5  117.8
N4-C5-C6  128.5
N4-C5-O7  120.5
C6-C5-O7  111.0
C5-O7-C8  115.4

## COc1ccc(O[C@@H]2C[C@@H](Cl)[C@@H]3[C@@H](CF)CC[C@H]32)cc1

bond      length (Å)
C1-O2     1.412
O2-C3     1.363
C3:C4     1.386
C4:C5     1.401
C5:C6     1.385
C6-O7     1.367
O7-C8     1.417
C8-C9     1.561
C9-C10    1.543
C10-Cl11  1.789
C10-C12   1.510
C12-C13   1.520
C13-C14   1.510
C14-F15   1.392
C13-C16   1.562
C16-C17   1.554
C17-C18   1.518
C6:C19    1.399
C19:C20   1.379
C20:C3    1.399
C18-C8    1.515
C18-C12   1.518

angle      value (degrees)
C1-O2-C3   116.6
O2-C3-C4   124.9
O2-C3-C20  115.7
C4-C3-C20  119.4
C3-C4-C5   120.2
C4-C5-C6   120.2
C5-C6-O7   125.0
C5-C6-C19  119.4
O7-C6-C19  115.6
C6-O7-C8   117.5
O7-C8-C9   113.6
O7-C8-C18  108.9
C9-C8-C18  103.4
C8-C9-C10  105.7

## COc1ccc(O[C@@H]2C[C@@H](Cl)[C@H]3[C@@H](CF)CC[C@@H]32)cc1

bond      length (Å)
C1-O2     1.412
O2-C3     1.363
C3:C4     1.386
C4:C5     1.401
C5:C6     1.385
C6-O7     1.369
O7-C8     1.424
C8-C9     1.551
C9-C10    1.539
C10-Cl11  1.804
C10-C12   1.517
C12-C13   1.532
C13-C14   1.512
C14-F15   1.395
C13-C16   1.562
C16-C17   1.548
C17-C18   1.521
C6:C19    1.398
C19:C20   1.379
C20:C3    1.398
C18-C8    1.533
C18-C12   1.522

angle      value (degrees)
C1-O2-C3   116.6
O2-C3-C4   124.9
O2-C3-C20  115.8
C4-C3-C20  119.4
C3-C4-C5   120.2
C4-C5-C6   120.2
C5-C6-O7   125.3
C5-C6-C19  119.4
O7-C6-C19  115.3
C6-O7-C8   117.8
O7-C8-C9   106.2
O7-C8-C18  112.7
C9-C8-C18  104.2
C8-C9-C10  107.5